## Enthalpies of homolysis of CSC1CCCCC1C=O (computed, isolated molecules, 298.15 K, from a machine-learned potential, ±0.02 eV)

bond,radicals formed,enthalpy of homolysis (eV)
C-S,[CH3] + O=CC1CCCCC1[S],3.198
C-S,C[S] + O=CC1[CH]CCCC1,3.144
C-C,CSC1[CH]CCCC1 + [CH]=O,3.561
C-H,[CH2]SC1CCCCC1C=O + [H],4.074
C-H,CS[C]1CCCCC1C=O + [H],4.011
C-H,CSC1[CH]CCCC1C=O + [H],4.268
C-H,CSC1C[CH]CCC1C=O + [H],4.296
C-H,CSC1CC[CH]CC1C=O + [H],4.303
C-H,CSC1CCC[CH]C1C=O + [H],4.322
C-H,CSC1CCCC[C]1C=O + [H],3.694
C-H,CSC1CCCCC1[C]=O + [H],3.884